Distorted molecules, calculated positions (Å), displacements from the relaxed shape (Å), forces (eV/Å, ±0.009) and work on the way back, half of force times distance (eV). Atoms in the order of the SMILES, hydrogens last

C=C[C@H](C=O)C[C@H](C#CC)C=C

26
positions, displacements, forces, work
C -0.463 -3.597 -1.668 0.000 0.000 0.000 -0.001 -0.012 0.010 0.000
C -0.430 -2.281 -1.873 0.000 0.000 0.000 0.004 0.008 -0.019 0.000
C -0.850 -1.252 -0.858 0.000 0.000 0.000 0.001 0.002 0.009 0.000
C -2.146 -0.650 -1.360 0.000 0.000 0.000 -0.003 0.014 -0.007 0.000
O -2.267 0.478 -1.772 0.000 0.000 0.000 0.003 0.000 0.002 0.000
C 0.242 -0.213 -0.631 0.000 0.000 0.000 -0.007 -0.020 -0.025 0.000
C -0.094 0.821 0.460 0.000 0.000 0.000 -0.026 0.004 -0.030 0.000
C 1.031 1.749 0.616 0.000 0.000 0.000 -0.003 -0.002 -0.019 0.000
C 1.977 2.486 0.748 0.000 0.000 0.000 0.659 0.466 0.621 0.000
C 3.129 3.402 0.997 0.022 0.007 0.085 -1.340 -0.393 -5.497 0.250
C -0.410 0.160 1.775 0.000 0.000 0.000 0.038 -0.006 0.004 0.000
C -1.600 0.221 2.367 0.000 0.000 0.000 -0.008 0.001 0.005 0.000
H -0.787 -4.009 -0.721 0.000 0.000 0.000 -0.003 0.002 -0.009 0.000
H -0.159 -4.292 -2.437 0.000 0.000 0.000 0.002 0.004 0.006 0.000
H -0.098 -1.892 -2.830 0.000 0.000 0.000 0.001 -0.005 0.006 0.000
H -1.090 -1.772 0.074 0.000 0.000 0.000 0.001 -0.003 0.001 0.000
H -3.005 -1.344 -1.362 0.000 0.000 0.000 -0.005 -0.008 0.003 0.000
H 0.434 0.322 -1.562 0.000 0.000 0.000 0.005 0.000 0.004 0.000
H 1.163 -0.730 -0.356 0.000 0.000 0.000 0.004 0.002 0.003 0.000
H -0.970 1.386 0.138 0.000 0.000 0.000 -0.012 -0.001 -0.006 0.000
H 2.859 4.389 0.547 0.000 0.000 0.000 0.278 -0.607 0.678 0.000
H 3.385 3.478 1.961 0.000 0.000 0.000 0.885 0.255 3.457 0.000
H 3.975 3.037 0.360 0.000 0.000 0.000 -0.462 0.284 0.814 0.000
H 0.401 -0.397 2.235 0.000 0.000 0.000 -0.013 0.010 -0.009 0.000
H -2.415 0.781 1.927 0.000 0.000 0.000 -0.001 0.000 -0.001 0.000
H -1.787 -0.275 3.309 0.000 0.000 0.000 0.003 0.001 -0.001 0.000

Sum of the work: 0.250 eV. Energy above the relaxed shape: 0.232 eV

CC(=O)CSSCOC(C)=O

21
positions, displacements, forces, work
C -1.652 -0.622 3.242 0.025 0.005 0.032 -1.108 -2.190 -2.412 0.058
C -0.637 -1.193 2.226 -0.009 -0.118 -0.004 -3.161 3.778 -1.463 0.206
O 0.460 -1.403 2.562 -0.026 -0.002 -0.010 3.358 -1.513 0.736 0.046
C -1.026 -1.091 0.684 -0.028 0.001 -0.077 -1.221 0.126 2.597 0.083
S -1.388 0.595 0.062 0.000 0.028 -0.061 0.276 -0.422 0.436 0.019
S 0.145 1.714 0.818 0.023 0.005 -0.044 -0.859 0.149 0.571 0.022
C 1.530 1.158 -0.099 -0.016 0.014 0.003 2.710 -0.731 0.560 0.026
O 1.405 1.395 -1.489 0.040 0.044 0.002 -0.406 -2.118 0.358 0.054
C 1.094 0.205 -2.164 0.021 -0.045 0.066 0.348 3.945 -2.757 0.176
C 0.821 0.608 -3.592 0.055 -0.033 0.049 -0.617 -0.542 -0.094 0.010
O 1.128 -0.889 -1.768 0.057 -0.019 0.026 0.014 -2.302 1.648 -0.044
H -1.234 -0.729 4.188 0.081 0.047 -0.034 0.342 -0.304 1.636 0.021
H -1.942 0.376 3.052 -0.046 -0.052 0.003 0.195 1.206 -0.457 0.037
H -2.595 -1.186 3.060 0.010 -0.008 0.005 0.465 0.144 0.734 -0.004
H -1.987 -1.619 0.674 -0.076 0.048 0.078 0.216 -0.051 -0.813 0.041
H -0.237 -1.519 0.141 -0.057 -0.004 -0.041 0.742 -0.736 -0.954 0.000
H 1.865 0.081 0.157 0.117 -0.017 0.051 -0.967 1.550 -0.664 0.087
H 2.394 1.780 0.238 0.020 0.011 0.016 -0.756 -0.211 -0.056 0.009
H 0.657 -0.238 -4.228 -0.026 0.011 0.025 0.586 -0.726 -0.175 0.014
H 1.524 1.293 -4.013 -0.015 -0.008 0.010 0.742 0.197 0.009 0.006
H -0.117 1.097 -3.700 0.058 -0.093 -0.046 -0.899 0.751 0.559 0.074

Sum of the work: 0.942 eV. Energy above the relaxed shape: 0.959 eV